**Heats of reaction (computed, isolated molecules, 298.15 K, from a machine-learned potential, ±3 kJ/mol)**

reaction: reaction enthalpy (kJ/mol) | Gibbs energy of reaction (kJ/mol)
NC(=O)C(=O)C=CCO + water, O ⇌ NC(=O)C(=O)CC(O)CO: -52 | 0
NC(=O)C(O)C=CC=O + hydrogen chloride, Cl ⇌ NC(=O)C(O)C(Cl)CC=O: -50 | -6
NCC(O)C=CC=O + bromine, BrBr ⇌ NCC(O)C(Br)C(Br)C=O: -101 | -51
O=C(C=CCO)CF + water, O ⇌ O=C(CF)CC(O)CO: -57 | -7
O=C(F)C=CCO + hydrogen, [H][H] ⇌ O=C(F)CCCO: -123 | -87
O=CC(=O)C=CCO + hydrogen bromide, Br ⇌ O=CC(=O)CC(Br)CO: -69 | -22
O=CC=CC(O)B(O)O + hydrogen cyanide, C#N ⇌ N#CC(O)C=CC(O)B(O)O: -29 | 10
O=CC=CC(O)CCO + hydrogen cyanide, C#N ⇌ N#CC(O)C=CC(O)CCO: -31 | 12